## Calculated weakest bonds (isolated molecules, 298.15 K, ±2 kJ/mol)

molecule	weakest bond	bond dissociation enthalpy (kJ/mol)
OOC=CCc1ccccc1	O-O	74.8
N#Cc1ccc(N[N+](=O)[O-])cc1	N-N	141.3
CC(=O)C1CCN([N+](=O)[O-])CC1	N-N	202.0
CSCC(=O)OO	O-O	178.9
O=[N+]([O-])OCc1ccccc1	N-O	173.4
COOc1ccc(C(F)(F)F)cc1	O-O	83.7
O=C(CCF)OO	O-O	194.5
O=C(O)C1COC(O[N+](=O)[O-])C1	N-O	164.7
CC(C=O)O[N+](=O)[O-]	N-O	167.0
CC(=O)OCC(=O)OOC(C)=O	O-O	149.9